Molecules relaxed and distorted, calculated positions (Å). Atoms in the order of the SMILES, hydrogens last

CS(=O)(=O)[C@@H]1C=C(c2ccc(C(F)(F)F)cc2)C1:

Relaxed:
Positions:
C1 0.036 1.130 3.545
S2 1.367 0.014 3.874
O3 2.502 0.798 4.268
O4 0.875 -1.026 4.731
C5 1.751 -0.714 2.298
C6 1.811 0.217 1.117
C7 0.796 -0.396 0.473
C8 0.108 -0.203 -0.794
C9 0.456 0.843 -1.657
C10 -0.220 1.021 -2.852
C11 -1.252 0.151 -3.198
C12 -2.021 0.378 -4.466
F13 -1.262 0.929 -5.419
F14 -2.520 -0.760 -4.958
F15 -3.058 1.205 -4.269
C16 -1.607 -0.892 -2.354
C17 -0.926 -1.066 -1.156
C18 0.583 -1.433 1.562
H19 -0.802 0.595 3.106
H20 -0.243 1.525 4.520
H21 0.383 1.927 2.896
H22 2.634 -1.322 2.505
H23 2.460 1.053 0.897
H24 1.259 1.515 -1.388
H25 0.052 1.826 -3.518
H26 -2.404 -1.565 -2.632
H27 -1.198 -1.879 -0.497
H28 -0.376 -1.409 2.078
H29 0.812 -2.460 1.283

11214 meV higher:
Positions:
C1 0.147 1.205 3.652
S2 1.423 0.095 3.738
O3 2.532 0.929 4.319
O4 0.872 -1.013 4.823
C5 1.851 -0.739 2.287
C6 1.609 0.185 1.076
C7 0.768 -0.264 0.468
C8 0.146 -0.118 -0.893
C9 0.384 0.852 -1.550
C10 -0.313 0.903 -2.809
C11 -1.393 0.104 -3.215
C12 -1.941 0.432 -4.343
F13 -1.407 1.044 -5.264
F14 -2.541 -0.748 -4.907
F15 -3.092 1.173 -4.309
C16 -1.517 -0.823 -2.331
C17 -0.796 -0.979 -1.187
C18 0.583 -1.479 1.542
H19 -0.699 0.493 3.083
H20 -0.265 1.651 4.580
H21 0.427 1.909 3.015
H22 2.524 -1.310 2.564
H23 2.383 1.114 0.860
H24 1.400 1.395 -1.518
H25 0.056 1.727 -3.596
H26 -2.372 -1.637 -2.604
H27 -1.298 -1.879 -0.516
H28 -0.427 -1.320 2.090
H29 0.863 -2.451 1.315

C=C[C@@H](N/C=C\[C@@H]1CO1)C(F)F:

Relaxed:
Positions:
C1 -0.519 -0.327 2.405
C2 -1.592 0.111 1.751
C3 -1.594 0.478 0.288
N4 -0.342 0.256 -0.391
C5 0.604 1.266 -0.388
C6 1.932 1.118 -0.529
C7 2.652 -0.163 -0.676
C8 2.296 -1.173 -1.679
O9 1.959 -1.376 -0.299
C10 -2.677 -0.289 -0.453
F11 -2.844 0.220 -1.696
F12 -3.867 -0.150 0.193
H13 -0.581 -0.573 3.455
H14 0.442 -0.443 1.922
H15 -2.536 0.222 2.267
H16 -1.859 1.535 0.180
H17 0.066 -0.657 -0.238
H18 0.192 2.262 -0.295
H19 2.536 2.012 -0.543
H20 3.683 -0.155 -0.344
H21 1.449 -0.978 -2.326
H22 3.053 -1.845 -2.061
H23 -2.458 -1.353 -0.544

4272 meV higher:
Positions:
C1 -0.320 -0.391 2.346
C2 -1.656 0.278 1.718
C3 -1.657 0.455 0.247
N4 -0.324 0.244 -0.438
C5 0.578 1.316 -0.394
C6 1.968 1.129 -0.494
C7 2.745 -0.199 -0.602
C8 2.299 -1.166 -1.693
O9 1.874 -1.370 -0.310
C10 -2.718 -0.242 -0.479
F11 -2.809 0.170 -1.809
F12 -3.844 -0.238 0.175
H13 -0.636 -0.528 3.528
H14 0.477 -0.521 1.946
H15 -2.462 0.178 2.275
H16 -1.868 1.568 0.168
H17 0.054 -0.612 -0.167
H18 0.262 2.270 -0.143
H19 2.479 1.994 -0.625
H20 3.723 -0.257 -0.261
H21 1.533 -0.936 -2.371
H22 3.029 -1.854 -2.111
H23 -2.321 -1.311 -0.557

N#Cc1ccc(/C=C/C=C\C=C\CCO)cc1:

Relaxed:
Positions:
N1 -4.382 -1.054 6.138
C2 -3.471 -0.964 5.428
C3 -2.346 -0.851 4.547
C4 -1.054 -0.775 5.067
C5 0.026 -0.665 4.206
C6 -0.151 -0.624 2.817
C7 1.026 -0.492 1.964
C8 1.030 -0.341 0.625
C9 2.249 -0.198 -0.135
C10 2.335 -0.027 -1.473
C11 1.224 0.027 -2.402
C12 1.381 0.232 -3.720
C13 0.254 0.339 -4.694
C14 0.005 1.793 -5.087
O15 -0.410 2.574 -3.983
C16 -1.457 -0.707 2.314
C17 -2.542 -0.818 3.162
H18 -0.905 -0.803 6.137
H19 1.027 -0.605 4.611
H20 1.981 -0.507 2.479
H21 0.091 -0.308 0.088
H22 3.172 -0.224 0.434
H23 3.322 0.080 -1.908
H24 0.220 -0.119 -2.021
H25 2.386 0.382 -4.107
H26 -0.660 -0.064 -4.256
H27 0.478 -0.234 -5.597
H28 0.906 2.215 -5.544
H29 -0.800 1.851 -5.815
H30 0.243 2.461 -3.286
H31 -1.630 -0.690 1.247
H32 -3.544 -0.882 2.765

2007 meV higher:
Positions:
N1 -4.382 -1.054 6.138
C2 -3.471 -0.964 5.428
C3 -2.346 -0.851 4.547
C4 -1.054 -0.775 5.067
C5 0.026 -0.665 4.206
C6 -0.151 -0.624 2.817
C7 1.026 -0.492 1.964
C8 1.030 -0.341 0.625
C9 2.249 -0.198 -0.135
C10 2.335 -0.027 -1.473
C11 1.224 0.027 -2.402
C12 1.381 0.232 -3.720
C13 0.527 0.460 -4.826
C14 0.005 1.793 -5.087
O15 -0.410 2.574 -3.983
C16 -1.457 -0.707 2.314
C17 -2.542 -0.818 3.162
H18 -0.905 -0.803 6.137
H19 1.027 -0.605 4.611
H20 1.981 -0.507 2.479
H21 0.091 -0.308 0.088
H22 3.172 -0.224 0.434
H23 3.322 0.080 -1.908
H24 0.220 -0.119 -2.021
H25 2.386 0.382 -4.107
H26 -0.660 -0.064 -4.256
H27 0.478 -0.234 -5.597
H28 0.906 2.215 -5.544
H29 -0.800 1.851 -5.815
H30 0.243 2.461 -3.286
H31 -1.630 -0.690 1.247
H32 -3.544 -0.882 2.765